Conformers (calculated, gas phase, atoms numbered as in the SMILES, hydrogens last, machine-learned potential, ±0.1 kcal/mol)

**Cc1ccc([C@@](N)(O)CCN)cc1**

conformer: shape | energy above the lowest (kcal/mol)
1: C4-C5-C6-N7 44°; C5-C6-N7-H19 171°; C5-C6-O8-H21 163°; C5-C6-C9-C10 176°; C6-C9-C10-N11 61°; hydrogen bond O8-H···N11 1.94 Å | 0.00
2: C4-C5-C6-N7 26°; C5-C6-N7-H19 -177°; C5-C6-O8-H21 -55°; C5-C6-C9-C10 -170°; C6-C9-C10-N11 -67°; hydrogen bond N7-H···N11 2.16 Å | 2.12
3: C4-C5-C6-N7 63°; C5-C6-N7-H19 85°; C5-C6-O8-H21 86°; C5-C6-C9-C10 -59°; C6-C9-C10-N11 -64°; hydrogen bond O8-H···N11 1.89 Å | 2.64
4: C4-C5-C6-N7 38°; C5-C6-N7-H19 175°; C5-C6-O8-H21 -57°; C5-C6-C9-C10 -62°; C6-C9-C10-N11 -79°; hydrogen bond N11-H···O8 2.17 Å | 2.98
5: C4-C5-C6-N7 56°; C5-C6-N7-H19 -137°; C5-C6-O8-H21 -99°; C5-C6-C9-C10 177°; C6-C9-C10-N11 -77°; hydrogen bond N7-H···N11 2.11 Å | 3.02

**NCc1ccccc1C(F)F**

1: H12-N1-C2-C3 -180°; N1-C2-C3-C4 -112°; C7-C8-C9-F10 -107° | 0.00
2: H12-N1-C2-C3 55°; N1-C2-C3-C4 -89°; C7-C8-C9-F10 -2° | 0.76
3: H12-N1-C2-C3 -56°; N1-C2-C3-C4 86°; C7-C8-C9-F10 104° | 2.01

**O=C(Nc1nn[nH]n1)[C@@H]1N[C@H]2NCC[C@@H]2CO1**

1: O1-C2-N3-C4 -2°; C2-N3-C4-N5 -168°; O1-C2-C9-N10 145°; C2 on C9 axial; N12 on C11 equatorial; C14 on C15 equatorial | 0.00
2: O1-C2-N3-C4 -3°; C2-N3-C4-N5 39°; O1-C2-C9-N10 143°; C2 on C9 axial; N12 on C11 equatorial; C14 on C15 equatorial | 1.70
3: O1-C2-N3-C4 1°; C2-N3-C4-N5 174°; O1-C2-C9-N10 -21°; C2 on C9 axial; N12 on C11 equatorial; C14 on C15 equatorial | 1.87
4: O1-C2-N3-C4 179°; C2-N3-C4-N5 -35°; O1-C2-C9-N10 118°; C2 on C9 axial; N12 on C11 equatorial; C14 on C15 equatorial | 2.50
5: O1-C2-N3-C4 178°; C2-N3-C4-N5 166°; O1-C2-C9-N10 111°; C2 on C9 axial; N12 on C11 equatorial; C14 on C15 equatorial | 2.53

**O=C(Nc1nn[nH]n1)[C@@H]1N[C@H]2NCC[C@H]2CO1**

1: O1-C2-N3-C4 2°; C2-N3-C4-N5 173°; O1-C2-C9-N10 -53°; C2 on C9 equatorial; N12 on C11 axial; C14 on C15 equatorial | 0.00
2: O1-C2-N3-C4 0°; C2-N3-C4-N5 176°; O1-C2-C9-N10 -50° | 0.07
3: O1-C2-N3-C4 172°; C2-N3-C4-N5 36°; O1-C2-C9-N10 18° | 1.30
4: O1-C2-N3-C4 2°; C2-N3-C4-N5 -37°; O1-C2-C9-N10 -8° | 1.59

**C#CNc1c(C)nsc1C#Cc1nc(F)nc(/C=N\O)n1**

1: C2-N3-C4-C5 -177°; N16-C17-C18-N19 -180°; C18-N19-O20-H28 0°; hydrogen bond O20-H···N21 1.71 Å | 0.00
2: C2-N3-C4-C5 178°; N16-C17-C18-N19 -1°; C18-N19-O20-H28 0°; hydrogen bond O20-H···N16 1.78 Å | 1.65
3: C2-N3-C4-C5 35°; N16-C17-C18-N19 0°; C18-N19-O20-H28 0°; hydrogen bond O20-H···N16 1.79 Å | 1.67
4: C2-N3-C4-C5 35°; N16-C17-C18-N19 0°; C18-N19-O20-H28 0°; hydrogen bond O20-H···N16 1.78 Å | 1.71
5: C2-N3-C4-C5 180°; N16-C17-C18-N19 0°; C18-N19-O20-H28 0°; hydrogen bond O20-H···N16 1.78 Å | 1.93

**CC(=O)[C@@H](O)C(=O)CN**

1: C1-C2-C4-O5 169°; C2-C4-O5-H14 6°; C2-C4-C6-O7 72°; C4-C6-C8-N9 178°; C6-C8-N9-H17 61°; hydrogen bond O5-H···O3 1.96 Å | 0.00
2: C1-C2-C4-O5 -10°; C2-C4-O5-H14 116°; C2-C4-C6-O7 -115°; C4-C6-C8-N9 32°; C6-C8-N9-H17 -82°; hydrogen bond O5-H···O7 1.97 Å; hydrogen bond N9-H···O3 2.21 Å | 0.21
3: C1-C2-C4-O5 -13°; C2-C4-O5-H14 114°; C2-C4-C6-O7 -112°; C4-C6-C8-N9 -175°; C6-C8-N9-H17 -48°; hydrogen bond O5-H···O7 1.98 Å | 0.37
4: C1-C2-C4-O5 179°; C2-C4-O5-H14 -1°; C2-C4-C6-O7 78°; C4-C6-C8-N9 167°; C6-C8-N9-H17 30°; hydrogen bond O5-H···O3 1.95 Å | 0.49
5: C1-C2-C4-O5 -21°; C2-C4-O5-H14 115°; C2-C4-C6-O7 -114°; C4-C6-C8-N9 -162°; C6-C8-N9-H17 -45°; hydrogen bond O5-H···O7 1.98 Å | 1.05